Bond strengths (computed, gas phase, 298.15 K, machine-learned potential, ±1.9 kJ/mol)

O=C1OCCC1Br:

bond: radicals formed; bond dissociation enthalpy (kJ/mol)
C-Br: O=C1[CH]CCO1 + [Br]; 262
C-H: O=C1O[CH]CC1Br + [H]; 411
C-H: O=C1OC[CH]C1Br + [H]; 405
C-H: O=C1OCC[C]1Br + [H]; 387

CC(=O)NCOCCF:

C-C: [CH3] + O=[C]NCOCCF; 371
C-N: C[C]=O + [NH]COCCF; 405
C-N: CC([NH])=O + [CH2]OCCF; 403
C-O: [CH2]NC(C)=O + [O]CCF; 350
C-O: CC(=O)NC[O] + [CH2]CF; 362
C-C: [CH2]OCNC(C)=O + [CH2]F; 377
C-F: [CH2]COCNC(C)=O + [F]; 471
C-H: [CH2]C(=O)NCOCCF + [H]; 411
N-H: CC(=O)[N]COCCF + [H]; 455
C-H: CC(=O)N[CH]OCCF + [H]; 399
C-H: CC(=O)NCO[CH]CF + [H]; 393
C-H: CC(=O)NCOC[CH]F + [H]; 420

COC(C)OC(C)=O:

C-O: [CH3] + CC(=O)OC(C)[O]; 351
C-O: C[O] + C[CH]OC(C)=O; 378
C-C: CO[CH]OC(C)=O + [CH3]; 386
C-O: C[CH]OC + CC([O])=O; 380
C-O: COC(C)[O] + C[C]=O; 409
C-C: COC(C)O[C]=O + [CH3]; 391
C-H: [CH2]OC(C)OC(C)=O + [H]; 407
C-H: CO[C](C)OC(C)=O + [H]; 412
C-H: [CH2]C(OC)OC(C)=O + [H]; 436
C-H: [CH2]C(=O)OC(C)OC + [H]; 413

C=CC(S)OC(C)=O:

C-C: [CH]=C + CC(=O)O[CH]S; 409
C-S: C=C[CH]OC(C)=O + [SH]; 248
C-O: C=C[CH]S + CC([O])=O; 299
C-O: C=CC([O])S + C[C]=O; 405
C-C: C=CC(S)O[C]=O + [CH3]; 399
C-H: [CH]=CC(S)OC(C)=O + [H]; 470
C-H: C=[C]C(S)OC(C)=O + [H]; 461
C-H: C=C[C](S)OC(C)=O + [H]; 352
S-H: C=CC([S])OC(C)=O + [H]; 368
C-H: [CH2]C(=O)OC(S)C=C + [H]; 412

C[Si](C)(C)CN=C=O:

C-Si: [CH3] + C[Si](C)CN=C=O; 389
C-Si: C[Si](C)C + [CH2]N=C=O; 349
C-N: [CH2][Si](C)(C)C + [N]=C=O; 368
C-H: [CH2][Si](C)(C)CN=C=O + [H]; 423
C-H: C[Si](C)(C)[CH]N=C=O + [H]; 376

NC(=O)c1ccncn1:

C-N: [NH2] + O=[C]c1ccncn1; 444
C-C: N[C]=O + [c]1ccncn1; 412
N-H: [NH]C(=O)c1ccncn1 + [H]; 490
C-H: NC(=O)c1[c]cncn1 + [H]; 488
C-H: NC(=O)c1c[c]ncn1 + [H]; 450
C-H: NC(=O)c1ccn[c]n1 + [H]; 457

CCCC(C)OC:

C-C: [CH3] + [CH2]CC(C)OC; 374
C-C: [CH2]C + [CH2]C(C)OC; 375
C-C: [CH2]CC + C[CH]OC; 356
C-C: CCC[CH]OC + [CH3]; 360
C-O: C[CH]CCC + C[O]; 360
C-O: CCCC(C)[O] + [CH3]; 351
C-H: [CH2]CCC(C)OC + [H]; 424
C-H: C[CH]CC(C)OC + [H]; 413
C-H: CC[CH]C(C)OC + [H]; 415
C-H: CCC[C](C)OC + [H]; 398
C-H: [CH2]C(CCC)OC + [H]; 426
C-H: [CH2]OC(C)CCC + [H]; 398